Calculated enthalpies of isomers (isolated molecules, 298.15 K, machine-learned potential, ±0.2 kcal/mol)

C9H8ClNO2

{"isomer": "O=[N+]([O-])c1cccc(/C=C/CCl)c1", "delta_h_relative_to_the_lowest_isomer_listed_kcal_per_mol": 0.0}
{"isomer": "O=[N+]([O-])c1cccc(/C=C\\CCl)c1", "delta_h_relative_to_the_lowest_isomer_listed_kcal_per_mol": 1.3}

C9H15NO3

{"isomer": "CC(=O)C/C(O)=C/C(=O)CN(C)C", "delta_h_relative_to_the_lowest_isomer_listed_kcal_per_mol": 0.0}
{"isomer": "CC(=O)C/C(O)=C\\C(=O)CN(C)C", "delta_h_relative_to_the_lowest_isomer_listed_kcal_per_mol": 6.0}

C10H8F3NO3

{"isomer": "O=C1N[C@H](Oc2ccccc2)[C@H]1OC(F)(F)F", "delta_h_relative_to_the_lowest_isomer_listed_kcal_per_mol": 0.0}
{"isomer": "O=C1N[C@H](Oc2ccccc2)[C@@H]1OC(F)(F)F", "delta_h_relative_to_the_lowest_isomer_listed_kcal_per_mol": 1.6}

C9H14N2S

{"isomer": "CN(/C=C/c1cccs1)CCN", "delta_h_relative_to_the_lowest_isomer_listed_kcal_per_mol": 0.0}
{"isomer": "CN(/C=C\\c1cccs1)CCN", "delta_h_relative_to_the_lowest_isomer_listed_kcal_per_mol": 4.6}